# Reaction thermochemistry (calculated, isolated molecules, 298.15 K, ±2 kJ/mol)

reaction: ΔH (kJ/mol); ΔG (kJ/mol)
2-bromopyridine (Brc1ccccn1) + hydrogen chloride (Cl) ⇌ 2-chloropyridine (Clc1ccccn1) + hydrogen bromide (Br): 2.2; 2.2
2-bromopyridine (Brc1ccccn1) + nitric acid (O[N+](=O)[O-]) ⇌ O=[N+]([O-])c1ccnc(Br)c1 + water (O): -111.3; -105.8
2-bromopyridine (Brc1ccccn1) + chlorine (ClCl) ⇌ Clc1cccnc1Br + hydrogen chloride (Cl): -110.6; -108.3
2-bromopyridine (Brc1ccccn1) + nitric acid (O[N+](=O)[O-]) ⇌ O=[N+]([O-])c1ccc(Br)nc1 + water (O): -113.6; -108.5
CSN(N)C(=O)O + methylamine (CN) ⇌ CNC(=O)N(N)SC + water (O): -36.7; -36.3
CSN(N)C(=O)O + chlorine (ClCl) ⇌ NN(SCCl)C(=O)O + hydrogen chloride (Cl): -119.4; -114.8
CSN(N)C(=O)O + methanol (CO) ⇌ COC(=O)N(N)SC + water (O): -15.9; -14.8
CSN(N)C(=O)O + water (O) ⇌ CSNN + O=C(O)O: 18.0; 13.9
CS(=O)(=O)C=C[N+](=O)[O-] + hydrogen chloride (Cl) ⇌ CS(=O)(=O)C(Cl)C[N+](=O)[O-]: -67.9; -23.1
CS(=O)(=O)C=C[N+](=O)[O-] + 1,3-butadiene (C=CC=C) ⇌ CS(=O)(=O)C1CC=CCC1[N+](=O)[O-]: -202.7; -138.5
CS(=O)(=O)C=C[N+](=O)[O-] + hydrogen ([H][H]) ⇌ CS(=O)(=O)CC[N+](=O)[O-]: -151.7; -113.8
CS(=O)(=O)C=C[N+](=O)[O-] + water (O) ⇌ CS(=O)(=O)C(O)C[N+](=O)[O-]: -68.4; -21.6
CC(CS)CC#N + chlorine (ClCl) ⇌ CC(CC#N)C(S)Cl + hydrogen chloride (Cl): -113.6; -110.4
CC(CS)CC#N + chlorine (ClCl) ⇌ N#CCC(CS)CCl + hydrogen chloride (Cl): -115.4; -113.5
CC(CS)CC#N + methane (C) ⇌ ethane (CC) + N#CCCCS: 20.3; 15.7
CC(CS)CC#N + methane (C) ⇌ hydrogen cyanide (C#N) + CCC(C)CS: 47.2; 46.1
CCOc1cc[nH]c1 + chlorine (ClCl) ⇌ ClCCOc1cc[nH]c1 + hydrogen chloride (Cl): -114.3; -113.0
CCOc1cc[nH]c1 + chlorine (ClCl) ⇌ CCOc1c[nH]c(Cl)c1 + hydrogen chloride (Cl): -114.1; -112.8
CCOc1cc[nH]c1 + nitric acid (O[N+](=O)[O-]) ⇌ CCOc1cc[nH]c1[N+](=O)[O-] + water (O): -128.1; -121.8
CCOc1cc[nH]c1 + chlorine (ClCl) ⇌ CCOc1cc[nH]c1Cl + hydrogen chloride (Cl): -107.5; -107.1
CC(=O)N=CB(O)O + hydrogen ([H][H]) ⇌ CC(=O)NCB(O)O: -156.4; -118.2
CC(=O)N=CB(O)O + chlorine (ClCl) ⇌ O=C(CCl)N=CB(O)O + hydrogen chloride (Cl): -99.9; -97.4
CC(=O)N=CB(O)O + methane (C) ⇌ ethane (CC) + O=CN=CB(O)O: 46.7; 44.0
OCc1nn[nH]n1 + chlorine (ClCl) ⇌ OC(Cl)c1nn[nH]n1 + hydrogen chloride (Cl): -129.9; -126.5
OCc1nn[nH]n1 ⇌ O=Cc1nn[nH]n1 + hydrogen ([H][H]): 86.1; 51.1